Bond lengths and angles (calculated, gas phase, atoms numbered as in the SMILES, hydrogens last):

N#Cc1cc(C(=O)O)on1

bond	length (Å)
N1#C2	1.156
C2-C3	1.428
C3:C4	1.417
C4:C5	1.355
C5-C6	1.477
C6=O7	1.201
C6-O8	1.335
C5:O9	1.346
O9:N10	1.371
N10:C3	1.318

angle	value (degrees)
N1-C2-C3	177.7
C2-C3-C4	127.9
C2-C3-N10	119.9
C4-C3-N10	112.2
C3-C4-C5	102.6
C4-C5-C6	129.7
C4-C5-O9	110.6
C6-C5-O9	119.7
C5-C6-O7	122.3
C5-C6-O8	112.4
O7-C6-O8	125.3
C5-O9-N10	109.1
O9-N10-C3	105.5

N#Cc1cc(Cc2ccccc2)on1

bond	length (Å)
N1#C2	1.157
C2-C3	1.429
C3:C4	1.419
C4:C5	1.356
C5-C6	1.490
C6-C7	1.505
C7:C8	1.393
C8:C9	1.390
C9:C10	1.391
C10:C11	1.390
C11:C12	1.390
C5:O13	1.348
O13:N14	1.381
N14:C3	1.314
C12:C7	1.393

angle	value (degrees)
N1-C2-C3	177.4
C2-C3-C4	127.6
C2-C3-N14	119.8
C4-C3-N14	112.6
C3-C4-C5	103.0
C4-C5-C6	133.6
C4-C5-O13	109.8
C6-C5-O13	116.6
C5-C6-C7	111.5
C6-C7-C8	120.4
C6-C7-C12	120.5
C8-C7-C12	119.1
C7-C8-C9	120.5
C8-C9-C10	120.1

N#Cc1cc(Cl)no1

bond	length (Å)
N1#C2	1.157
C2-C3	1.421
C3:C4	1.355
C4:C5	1.418
C5-Cl6	1.697
C5:N7	1.308
N7:O8	1.385
O8:C3	1.347

angle	value (degrees)
N1-C2-C3	178.5
C2-C3-C4	131.6
C2-C3-O8	117.4
C4-C3-O8	111.0
C3-C4-C5	102.2
C4-C5-Cl6	126.6
C4-C5-N7	113.0
Cl6-C5-N7	120.4
C5-N7-O8	105.3
N7-O8-C3	108.6

N#Cc1cc(O)no1

bond	length (Å)
N1#C2	1.157
C2-C3	1.422
C3:C4	1.354
C4:C5	1.419
C5-O6	1.335
C5:N7	1.308
N7:O8	1.390
O8:C3	1.346

angle	value (degrees)
N1-C2-C3	179.0
C2-C3-C4	131.5
C2-C3-O8	117.1
C4-C3-O8	111.4
C3-C4-C5	102.1
C4-C5-O6	124.8
C4-C5-N7	112.8
O6-C5-N7	122.3
C5-N7-O8	105.6
N7-O8-C3	108.0

N#Cc1cc([N+](=O)[O-])on1

bond	length (Å)
N1#C2	1.156
C2-C3	1.428
C3:C4	1.419
C4:C5	1.350
C5-N6	1.444
N6=O7	1.216
N6-O8	1.221
C5:O9	1.331
O9:N10	1.377
N10:C3	1.319

angle	value (degrees)
N1-C2-C3	177.5
C2-C3-C4	127.6
C2-C3-N10	119.9
C4-C3-N10	112.5
C3-C4-C5	101.3
C4-C5-N6	130.1
C4-C5-O9	112.6
N6-C5-O9	117.2
C5-N6-O7	117.5
C5-N6-O8	115.1
O7-N6-O8	127.3
C5-O9-N10	108.0
O9-N10-C3	105.5